Reaction thermochemistry, computed (gas phase, 298.15 K, machine-learned potential, ±0.7 kcal/mol)

reaction	type	ΔH (kcal/mol)
CC1CCC(F)CC1 + chlorine (ClCl) → CC1CCC(F)C(Cl)C1 + hydrogen chloride (Cl)	chlorination of a saturated carbon	-30.5
CC1CCC(F)CC1 + chlorine (ClCl) → CC1CCC(F)(Cl)CC1 + hydrogen chloride (Cl)	chlorination of a saturated carbon	-33.6
CC1CCC(O)CC1 + chlorine (ClCl) → CC1CCC(O)(Cl)CC1 + hydrogen chloride (Cl)	chlorination of a saturated carbon	-36.5
CC1CCC(O)CC1 + chlorine (ClCl) → CC1(Cl)CCC(O)CC1 + hydrogen chloride (Cl)	chlorination of a saturated carbon	-34.3
CC1CCC(O)CC1 → CC1CC=CCC1 + water (O)	loss of water	10.6
CC1CCC(O)CC1 → CC1CCC(=O)CC1 + hydrogen ([H][H])	loss of hydrogen from the alcohol	14.9
CCC1CCC(C#N)CC1 + chlorine (ClCl) → CC(Cl)C1CCC(C#N)CC1 + hydrogen chloride (Cl)	chlorination of a saturated carbon	-31.2
CCC1CCC(C#N)CC1 + methane (C) → ethane (CC) + CC1CCC(C#N)CC1	exchange of groups with methane	2.1
CCC1CCC(C#N)CC1 + chlorine (ClCl) → CCC1CCC(C#N)CC1Cl + hydrogen chloride (Cl)	chlorination of a saturated carbon	-31.6
CCC1CCC(C#N)CC1 + water (O) → CCC1CCC(C(N)=O)CC1	addition of water to the C≡N bond	-16.3
CCC1CCC(C(F)(F)F)CC1 + chlorine (ClCl) → FC(F)(F)C1CCC(CCCl)CC1 + hydrogen chloride (Cl)	chlorination of a saturated carbon	-27.3
CCC1CCC(C(F)(F)F)CC1 + methane (C) → CCC1CCC(C)CC1 + fluoroform (FC(F)F)	exchange of groups with methane	10.0
CCC1CCC(C(F)(F)F)CC1 + chlorine (ClCl) → CCC1CCC(Cl)(C(F)(F)F)CC1 + hydrogen chloride (Cl)	chlorination of a saturated carbon	-28.1
CCC1CCC(C(N)=O)CC1 + water (O) → CCC1CCC(C(=O)O)CC1 + ammonia (N)	hydrolysis of the C(=O)-N bond	0.6
CCC1CCC(C(N)=O)CC1 + methane (C) → ethane (CC) + CC1CCC(C(N)=O)CC1	exchange of groups with methane	2.1
CCC1CCC(C(N)=O)CC1 + chlorine (ClCl) → NC(=O)C1CCC(CCCl)CC1 + hydrogen chloride (Cl)	chlorination of a saturated carbon	-29.0
CCC1CCC(C(N)=O)CC1 + chlorine (ClCl) → CCC1CCC(Cl)(C(N)=O)CC1 + hydrogen chloride (Cl)	chlorination of a saturated carbon	-32.6
CCC1CCC(C)CC1 + chlorine (ClCl) → CCC1CCC(C)C(Cl)C1 + hydrogen chloride (Cl)	chlorination of a saturated carbon	-32.4
CCC1CCC(C)CC1 + chlorine (ClCl) → CC1CCC(CCCl)CC1 + hydrogen chloride (Cl)	chlorination of a saturated carbon	-28.8
CCC1CCC(C)CC1 + methane (C) → ethane (CC) + CC1CCC(C)CC1	exchange of groups with methane	2.1
CCC1CCC(CC)CC1 + chlorine (ClCl) → CCC1CCC(CCCl)CC1 + hydrogen chloride (Cl)	chlorination of a saturated carbon	-27.5
CCC1CCC(CC)CC1 + methane (C) → ethane (CC) + CCC1CCC(C)CC1	exchange of groups with methane	2.1
CCC1CCC(CC)CC1 + chlorine (ClCl) → CCC1CCC(Cl)(CC)CC1 + hydrogen chloride (Cl)	chlorination of a saturated carbon	-34.3
CCC1CCC(SC)CC1 + chlorine (ClCl) → CCC1CCC(Cl)(SC)CC1 + hydrogen chloride (Cl)	chlorination of a saturated carbon	-32.1
CCC1CCC(SC)CC1 + hydrogen peroxide (OO) → CCC1CCC(S(C)=O)CC1 + water (O)	oxidation of the sulfur atom with hydrogen peroxide	-52.4
CCC1CCC(SC)CC1 + methane (C) → ethane (CC) + CSC1CCC(C)CC1	exchange of groups with methane	2.1
CCC1CCC(SC)CC1 + chlorine (ClCl) → CCC1CCC(SC)CC1Cl + hydrogen chloride (Cl)	chlorination of a saturated carbon	-32.2
CN(C)C1CCC(C2CC2)CC1 + chlorine (ClCl) → CN(C)C1(Cl)CCC(C2CC2)CC1 + hydrogen chloride (Cl)	chlorination of a saturated carbon	-38.0
CN(C)C1CCC(C2CC2)CC1 + hydrogen ([H][H]) → CCCC1CCC(N(C)C)CC1	opening of the three-membered ring with hydrogen	-35.2
CN(C)C1CCC(C2CC2)CC1 + hydrogen ([H][H]) → CC(C)C1CCC(N(C)C)CC1	opening of the three-membered ring with hydrogen	-35.6
CN(C)C1CCC(C2CC2)CC1 + chlorine (ClCl) → CN(C)C1CCC(C2CC2Cl)CC1 + hydrogen chloride (Cl)	chlorination of a saturated carbon	-28.6
CN(C)C1CCC(N)CC1 + chlorine (ClCl) → CN(C)C1CCC(N)CC1Cl + hydrogen chloride (Cl)	chlorination of a saturated carbon	-30.6
CN(C)C1CCC(N)CC1 + chlorine (ClCl) → CN(C)C1(Cl)CCC(N)CC1 + hydrogen chloride (Cl)	chlorination of a saturated carbon	-37.7
CN(C)C1CCC(S(C)(=O)=O)CC1 + chlorine (ClCl) → CN(C)C1CCC(S(C)(=O)=O)C(Cl)C1 + hydrogen chloride (Cl)	chlorination of a saturated carbon	-29.5
CN(C)C1CCC(S(C)(=O)=O)CC1 + chlorine (ClCl) → CN(CCl)C1CCC(S(C)(=O)=O)CC1 + hydrogen chloride (Cl)	chlorination of a saturated carbon	-35.0
CN(C)C1CCC(S)CC1 + chlorine (ClCl) → CN(CCl)C1CCC(S)CC1 + hydrogen chloride (Cl)	chlorination of a saturated carbon	-29.8
CN(C)C1CCC(S)CC1 + chlorine (ClCl) → CN(C)C1CCC(S)(Cl)CC1 + hydrogen chloride (Cl)	chlorination of a saturated carbon	-31.1